## Electron affinities of radicals (calculated, gas phase, 298.15 K, ±0.02 eV)

radical: anion; electron affinity (eV)
CSC1CC([S])CO1: CSC1CC([S-])CO1; 2.456